## Computed enthalpies of isomers (gas phase, 298.15 K)

### C10H7N3O3 (±0.3 kcal/mol)

isomer: ΔH relative to the lowest isomer listed (kcal/mol)
O=C(O)c1cc2ccc(/C=N/O)cc2nn1: 0.0
O=C(O)c1cc2ccc(/C=N\O)cc2nn1: 3.2

### C11H14FO2P (±0.7 kcal/mol)

CP(C)COC(=O)Cc1ccc(F)cc1: 0.0
CP(C)[C@@H](O)C(=O)Cc1ccc(F)cc1: 6.7